Conformers of C=C(/C=C\c1ccc(OC)cc1)C1CCC1 (calculated, isolated molecules, atoms numbered as in the SMILES, hydrogens last, ±0.1 kcal/mol)

conformer,shape,ΔE (kcal/mol)
1,C1-C2-C3-C4 160°; C3-C4-C5-C6 136°; C7-C8-O9-C10 179°; C1-C2-C13-C14 18°,0.00
2,C1-C2-C3-C4 -159°; C3-C4-C5-C6 47°; C7-C8-O9-C10 179°; C1-C2-C13-C14 -18°,0.06
3,C1-C2-C3-C4 -146°; C3-C4-C5-C6 36°; C7-C8-O9-C10 -2°; C1-C2-C13-C14 47°,1.01
4,C1-C2-C3-C4 -146°; C3-C4-C5-C6 -147°; C7-C8-O9-C10 0°; C1-C2-C13-C14 48°,1.07
5,C1-C2-C3-C4 54°; C3-C4-C5-C6 34°; C7-C8-O9-C10 -180°; C1-C2-C13-C14 118°,1.09